Conformers, computed (isolated molecules, atoms numbered as in the SMILES, hydrogens last, ±0.4 kJ/mol):

**N[C@@H](S[C@@]1([N+](=O)[O-])NC[C@@H](CSc2ccn[nH]2)N1)S(N)(=O)=O**

conformer	shape	ΔE (kJ/mol)
1	H23-N1-C2-S3 166°; N1-C2-S3-C4 -165°; C2-S3-C4-N5 35°; S3-C4-N5-O6 -139°; C9-C10-C11-S12 48°; hydrogen bond N17-H···N18 2.01 Å; hydrogen bond N18-H···O22 2.09 Å; hydrogen bond N20-H···N16 1.93 Å	0.00
2	H23-N1-C2-S3 -178°; N1-C2-S3-C4 -108°; C2-S3-C4-N5 81°; S3-C4-N5-O6 -109°; C9-C10-C11-S12 -169°; hydrogen bond N17-H···O22 2.09 Å	22.37
3	H23-N1-C2-S3 177°; N1-C2-S3-C4 -74°; C2-S3-C4-N5 -69°; S3-C4-N5-O6 -102°; C9-C10-C11-S12 174°; hydrogen bond N8-H···N1 2.17 Å	25.36
4	H23-N1-C2-S3 172°; N1-C2-S3-C4 -139°; C2-S3-C4-N5 159°; S3-C4-N5-O6 51°; C9-C10-C11-S12 49°; hydrogen bond N8-H···O22 2.18 Å	25.72
5	H23-N1-C2-S3 62°; N1-C2-S3-C4 68°; C2-S3-C4-N5 -158°; S3-C4-N5-O6 101°; C9-C10-C11-S12 -74°; hydrogen bond N1-H···N8 2.30 Å; hydrogen bond N20-H···N18 2.13 Å	32.87

**N[C@@H](S[C@]1([N+](=O)[O-])NC[C@@H](CSc2ccn[nH]2)N1)S(N)(=O)=O**

conformer	shape	ΔE (kJ/mol)
1	H23-N1-C2-S3 179°; N1-C2-S3-C4 -139°; C2-S3-C4-N5 73°; S3-C4-N5-O6 -39°; C9-C10-C11-S12 176°; hydrogen bond N8-H···O22 2.04 Å	0.00
2	H23-N1-C2-S3 -99°; N1-C2-S3-C4 64°; C2-S3-C4-N5 174°; S3-C4-N5-O6 -137°; C9-C10-C11-S12 179°	3.64
3	H23-N1-C2-S3 75°; N1-C2-S3-C4 57°; C2-S3-C4-N5 102°; S3-C4-N5-O6 -142°; C9-C10-C11-S12 176°; hydrogen bond N1-H···N8 2.11 Å; hydrogen bond N8-H···O22 2.16 Å	7.25
4	H23-N1-C2-S3 -179°; N1-C2-S3-C4 -69°; C2-S3-C4-N5 -66°; S3-C4-N5-O6 -93°; C9-C10-C11-S12 -66°; hydrogen bond N18-H···N1 2.19 Å	7.91
5	H23-N1-C2-S3 -159°; N1-C2-S3-C4 -173°; C2-S3-C4-N5 55°; S3-C4-N5-O6 83°; C9-C10-C11-S12 -180°; hydrogen bond N1-H···O21 2.21 Å; hydrogen bond N8-H···O22 2.13 Å; hydrogen bond N20-H···N8 2.20 Å	21.22

**N[C@@H](S[C@]1([N+](=O)[O-])NC[C@H](CSc2ccn[nH]2)N1)S(N)(=O)=O**

conformer	shape	ΔE (kJ/mol)
1	H23-N1-C2-S3 44°; N1-C2-S3-C4 -68°; C2-S3-C4-N5 -168°; S3-C4-N5-O6 -81°; C9-C10-C11-S12 -52°; hydrogen bond N1-H···N8 2.21 Å; hydrogen bond N17-H···N1 2.03 Å; hydrogen bond N20-H···N16 2.07 Å	0.00
2	H23-N1-C2-S3 -36°; N1-C2-S3-C4 -168°; C2-S3-C4-N5 -95°; S3-C4-N5-O6 166°; C9-C10-C11-S12 -49°; hydrogen bond N1-H···N16 2.26 Å; hydrogen bond N18-H···O22 2.10 Å; hydrogen bond N20-H···O7 2.28 Å	11.92
3	H23-N1-C2-S3 -52°; N1-C2-S3-C4 -118°; C2-S3-C4-N5 178°; S3-C4-N5-O6 95°; C9-C10-C11-S12 164°	32.20
4	H23-N1-C2-S3 174°; N1-C2-S3-C4 -171°; C2-S3-C4-N5 -93°; S3-C4-N5-O6 171°; C9-C10-C11-S12 66°; hydrogen bond N18-H···O22 2.13 Å; hydrogen bond N20-H···O7 2.16 Å	43.43
5	H23-N1-C2-S3 -51°; N1-C2-S3-C4 -135°; C2-S3-C4-N5 66°; S3-C4-N5-O6 161°; C9-C10-C11-S12 62°; hydrogen bond N8-H···O21 2.04 Å	44.10

**C(=C\n1cnnn1)/c1cocc1CSc1cccc2ncnnc12**

conformer	shape	ΔE (kJ/mol)
1	C1-C2-N3-C4 -168°; C2-C1-C8-C9 174°; C11-C12-C13-S14 -98°; C12-C13-S14-C15 -180°; C13-S14-C15-C16 -116°	0.00
2	C1-C2-N3-C4 168°; C2-C1-C8-C9 -37°; C11-C12-C13-S14 83°; C12-C13-S14-C15 63°; C13-S14-C15-C16 -116°	11.06
3	C1-C2-N3-C4 -177°; C2-C1-C8-C9 -172°; C11-C12-C13-S14 111°; C12-C13-S14-C15 -38°; C13-S14-C15-C16 126°	12.30
4	C1-C2-N3-C4 -177°; C2-C1-C8-C9 33°; C11-C12-C13-S14 -124°; C12-C13-S14-C15 38°; C13-S14-C15-C16 -133°	17.53